Computed geometry (isolated molecules, Å, at the energy minimum):

56
C21H32O3
C -1.550 2.161 1.698
H 1.639 -4.453 -1.281
H -1.062 2.768 -2.140
H -3.448 4.276 -0.130
C -3.178 3.394 0.434
H 2.238 1.412 -2.548
H -0.858 -1.419 -1.608
O -0.285 2.082 2.198
H 3.728 -3.361 -0.916
H -5.083 2.436 0.159
H 4.145 -1.315 -0.039
H -1.170 4.078 0.844
H -2.859 -0.809 2.750
O -1.676 -2.721 1.734
H 2.967 2.655 -1.572
H 0.424 -0.634 -2.481
H 0.530 0.233 0.280
H -4.445 0.430 1.467
C 0.860 2.471 -1.250
C -1.037 0.707 -1.660
C -0.313 1.974 -2.103
H 1.008 -1.868 1.427
H -1.849 0.532 -2.370
C 0.314 -1.842 0.583
H -0.087 1.147 2.347
H -1.516 0.888 -0.693
H 3.013 -3.690 0.640
H -1.864 0.253 3.754
H 0.311 -3.988 0.654
H -1.763 -1.180 0.488
H 2.342 -0.894 -1.736
C 2.912 -3.068 -0.253
C -1.903 3.296 0.980
H -0.536 -3.347 -0.724
O -0.849 -0.636 2.255
C -2.473 1.127 1.897
C 3.099 -1.582 0.124
C 0.718 -0.658 -0.325
H 0.040 1.842 -3.132
H -1.067 -3.128 2.358
H 0.949 3.543 -1.441
C -4.098 2.363 0.596
C -1.050 -1.578 1.215
C 0.355 -3.207 -0.108
H 2.924 -1.424 1.190
C 2.784 0.808 -0.556
H 2.633 1.165 0.469
C 1.601 -3.411 -0.959
H 3.866 0.756 -0.706
C -3.737 1.237 1.328
C -2.073 -0.055 2.729
H 0.623 2.383 -0.188
C 2.238 1.844 -1.542
C -0.185 -0.559 -1.577
C 2.234 -0.613 -0.683
H 1.518 -2.819 -1.872
SMILES: Oc1ccccc1CO[C@H](O)[C@H]1CCCC[C@@H]2CCCCCC[C@H]21

21
C8H7N5O
H -2.856 2.938 -2.507
C -2.274 2.265 -1.892
O 1.076 0.904 -1.849
H -2.498 0.356 0.898
C -0.764 0.540 -0.321
N 3.162 -2.681 1.982
C -0.186 1.131 -1.466
H -3.876 1.900 -0.494
H 0.205 -2.097 2.764
C -2.094 0.829 0.014
N 2.152 -2.894 2.815
H 4.053 -3.123 2.113
C -0.963 1.995 -2.241
C 1.672 -1.503 1.163
H 1.466 0.282 -1.200
C -2.852 1.683 -0.759
H -0.508 2.441 -3.114
N 2.942 -1.862 0.974
N 1.083 -0.616 0.260
N -0.117 -0.343 0.549
C 1.177 -2.146 2.311
SMILES: Oc1ccccc1/N=N/c1cn[nH]n1

17
C7H5F3O2
C -0.154 1.156 0.342
H -0.938 1.958 2.153
C 1.836 -0.411 -1.731
C -0.747 -1.143 -0.156
C -1.537 -0.096 1.859
F 1.778 -1.733 -1.600
H 0.896 2.205 -0.831
C -1.473 -1.209 1.026
C -0.085 0.031 -0.474
H -0.687 -1.984 -0.830
C -0.888 1.083 1.521
F 2.365 -0.128 -2.906
O 0.462 2.317 0.020
O 0.616 0.171 -1.683
H -2.103 -0.143 2.778
F 2.646 0.047 -0.778
H -1.989 -2.120 1.289
SMILES: Oc1ccccc1OC(F)(F)F

30
C16H12O2
O -2.130 -0.379 -2.854
C -0.717 -1.796 2.334
H 0.479 2.535 1.376
C 0.221 1.809 2.136
O -0.345 -1.678 -1.258
C -0.418 -0.468 2.735
H -0.895 -3.169 0.699
H -2.230 -1.011 -2.133
H -0.977 -2.525 3.090
H 0.219 0.821 -0.380
H -0.177 1.516 5.488
H 1.329 1.418 -5.117
H 2.988 0.279 -3.672
C 0.184 2.170 3.459
C -0.333 -1.201 0.037
C -0.675 -2.160 1.017
H -0.707 -0.803 4.845
C -0.801 -0.207 -3.060
C -0.153 1.221 4.449
C 0.996 0.783 -4.309
C 1.496 -0.672 -2.460
C -0.041 0.093 0.376
C -0.077 0.483 1.740
C 1.930 0.145 -3.497
C 0.138 -0.837 -2.248
H 0.415 3.185 3.748
C -0.448 -0.070 4.092
H -1.101 1.091 -4.724
H 2.194 -1.182 -1.810
C -0.365 0.609 -4.098
SMILES: Oc1ccccc1Oc1ccc2ccccc2c1